A relaxed molecule, computed positions (Å). Atoms in the order of the SMILES, hydrogens last

atom x y z
C1 0.581 1.608 -1.090
N2 0.360 2.666 -0.125
C3 1.180 3.850 -0.318
C4 -0.253 2.428 1.061
O5 -0.862 3.508 1.622
C6 -0.385 1.235 1.707
C7 0.526 0.117 1.587
O8 1.631 0.177 1.058
C9 0.069 -1.191 2.219
C10 0.519 -2.396 1.393
C11 -0.091 -2.387 0.016
C12 0.668 -2.044 -1.102
C13 0.091 -1.998 -2.367
C14 -1.258 -2.290 -2.532
C15 -2.026 -2.634 -1.423
C16 -1.444 -2.683 -0.162
H17 1.554 1.136 -0.965
H18 -0.185 0.846 -0.973
H19 0.502 2.046 -2.086
H20 1.032 4.551 0.497
H21 0.930 4.334 -1.262
H22 2.235 3.569 -0.340
H23 -1.108 4.116 0.917
H24 -1.180 1.169 2.435
H25 -1.015 -1.189 2.337
H26 0.507 -1.242 3.220
H27 1.604 -2.382 1.313
H28 0.234 -3.310 1.917
H29 1.714 -1.800 -0.972
H30 0.694 -1.733 -3.225
H31 -1.708 -2.254 -3.514
H32 -3.074 -2.869 -1.541
H33 -2.045 -2.956 0.697

Bonds of each atom but hydrogen, with their lengths:
C1: N2 1.449, H17 1.089, H18 1.087, H19 1.091
N2: C1 1.449, C3 1.453, C4 1.356
C3: N2 1.453, H20 1.085, H21 1.090, H22 1.092
C4: N2 1.356, O5 1.361, C6 1.363
O5: C4 1.361, H23 0.963
C6: C4 1.363, C7 1.447, H24 1.080
C7: C6 1.447, O8 1.227, C9 1.523
O8: C7 1.227
C9: C7 1.523, C10 1.529, H25 1.090, H26 1.094
C10: C9 1.529, C11 1.506, H27 1.088, H28 1.091
C11: C10 1.506, C12 1.394, C16 1.396
C12: C11 1.394, C13 1.391, H29 1.082
C13: C12 1.391, C14 1.390, H30 1.082
C14: C13 1.390, C15 1.392, H31 1.081
C15: C14 1.392, C16 1.390, H32 1.080
C16: C11 1.396, C15 1.390, H33 1.083

Double bonds: C4=C6, C7=O8
Aromatic bonds: C11:C12, C11:C16, C12:C13, C13:C14, C14:C15, C15:C16

SMILES: CN(C)/C(O)=C\C(=O)CCc1ccccc1